# Proton affinities, calculated (gas phase, 298.15 K, ±0.4 kcal/mol)

## C=C(C#N)C1CC1

ion formed: atom | proton affinity (kcal/mol)
- C=C(C#[NH+])C1CC1: N | 192.5

## C=C(C(C)=O)C1CC1

- C=C(C(C)=[OH+])C1CC1: O | 206.1